Computed bond dissociation enthalpies (isolated molecules, 298.15 K, ±2 kJ/mol)

O=[N+]([O-])C=CCl:

bond: radicals formed | bond dissociation enthalpy (kJ/mol)
C-Cl: [CH]=C[N+](=O)[O-] + chlorine atom, [Cl] | 396
C-H: O=[N+]([O-])[C]=CCl + hydrogen atom, [H] | 497
C-H: O=[N+]([O-])C=[C]Cl + hydrogen atom, [H] | 462
C-N: O=[N+][O-] + [CH]=CCl | 289

C#CN1CCN(C)CC1:

C-N: [C]#C + CN1CC[N]CC1 | 482
C-N: C#CN1CC[N]CC1 + methyl radical, [CH3] | 337
C-H: [C]#CN1CCN(C)CC1 + hydrogen atom, [H] | 473
C-H: C#CN1[CH]CN(C)CC1 + hydrogen atom, [H] | 396
C-H: C#CN1C[CH]N(C)CC1 + hydrogen atom, [H] | 390
C-H: C#CN1CCN([CH2])CC1 + hydrogen atom, [H] | 390

OCCNc1cc[nH]c1:

C-O: hydroxyl radical, [OH] + [CH2]CNc1cc[nH]c1 | 401
C-C: [CH2]O + [CH2]Nc1cc[nH]c1 | 334
C-N: [CH2]CO + [NH]c1cc[nH]c1 | 294
C-N: [NH]CCO + [c]1cc[nH]c1 | 430
O-H: [O]CCNc1cc[nH]c1 + hydrogen atom, [H] | 443
C-H: O[CH]CNc1cc[nH]c1 + hydrogen atom, [H] | 393
C-H: OC[CH]Nc1cc[nH]c1 + hydrogen atom, [H] | 379
N-H: OCC[N]c1cc[nH]c1 + hydrogen atom, [H] | 346
C-H: OCCNc1[c]c[nH]c1 + hydrogen atom, [H] | 501
C-H: OCCNc1c[c][nH]c1 + hydrogen atom, [H] | 500
N-H: OCCNC1=C[N]C=C1 + hydrogen atom, [H] | 352
C-H: OCCNc1[c][nH]cc1 + hydrogen atom, [H] | 472